Geometry and vibrations (calculated, isolated molecules, Å, at the energy minimum)

C#C[C@@H](N)C(=O)NCC(N)=O, C6H9N3O2

Harmonic vibrations (cm^-1): 32, 45, 60, 128, 157, 217, 222, 252, 273, 319, 401, 408, 435, 480, 545, 553, 588, 655, 660, 664, 675, 751, 791, 859, 887, 903, 997, 1029, 1107, 1130, 1148, 1196, 1253, 1292, 1314, 1356, 1395, 1410, 1473, 1565, 1632, 1670, 1735, 1769, 2176, 3057, 3070, 3160, 3462, 3508, 3528, 3594, 3600, 3706
Zero-point energy: 99.1 kcal/mol
Entropy at 298.15 K (vibrations below 60 cm^-1 counted as 60): 447.5 J/(mol K)
Rotational constants (GHz): 2.101, 0.607, 0.548

20
C#C[C@@H](N)C(=O)NCC(N)=O
H 1.64 1.75 1.14
C 0.27 0.70 -0.05
H -1.96 0.17 -1.23
O -0.62 1.45 -0.43
N 0.75 -0.32 -0.77
H -2.95 -1.24 -1.57
C -0.81 1.58 3.19
H 2.48 0.04 2.34
C 0.29 -0.60 -2.11
H 1.48 -0.87 -0.33
C -0.02 1.31 2.32
H -1.51 1.83 3.95
C -1.01 -1.41 -2.14
H 1.18 -0.92 2.16
N -2.07 -0.75 -1.63
H 1.04 -1.19 -2.63
C 0.96 0.92 1.31
O -1.05 -2.54 -2.59
H 0.14 0.34 -2.63
N 1.77 -0.24 1.69

C#C[C@@H](N)C(=O)NCCC, C7H12N2O

Harmonic vibrations (cm^-1): 35, 55, 66, 88, 137, 212, 234, 247, 263, 286, 317, 356, 456, 496, 521, 558, 626, 648, 674, 739, 791, 853, 902, 914, 950, 988, 1054, 1095, 1140, 1161, 1191, 1217, 1273, 1298, 1308, 1337, 1352, 1409, 1418, 1419, 1484, 1501, 1509, 1516, 1569, 1666, 1741, 2176, 3029, 3037, 3040, 3057, 3084, 3108, 3120, 3123, 3461, 3479, 3565, 3627
Zero-point energy: 117.2 kcal/mol
Entropy at 298.15 K (vibrations below 60 cm^-1 counted as 60): 449.1 J/(mol K)
Rotational constants (GHz): 2.307, 0.690, 0.583

22
C#C[C@@H](N)C(=O)NCCC
C -0.23 2.44 -2.54
C -0.34 -2.51 1.43
C -0.81 1.25 -0.40
H -0.47 0.31 -2.30
H 0.19 3.29 -2.00
H 0.29 2.37 -3.50
H 2.37 -1.05 2.45
H -1.29 -0.72 0.27
H 2.19 -2.31 1.45
C 0.42 -0.13 1.18
H -0.00 -1.16 2.97
H -1.87 1.43 -0.56
H -1.58 -4.15 0.47
C -1.00 -3.37 0.91
N 1.81 -1.88 2.29
C 0.46 -1.43 2.02
N -0.66 0.06 0.41
O 1.33 0.68 1.30
H -0.41 2.09 0.17
H -1.28 2.66 -2.74
C -0.08 1.16 -1.74
H 0.97 0.96 -1.54

C#C[C@@H](N)C(=O)NCCO, C6H10N2O2

Harmonic vibrations (cm^-1): 32, 52, 94, 137, 183, 186, 208, 250, 300, 358, 407, 467, 505, 585, 629, 652, 654, 671, 676, 776, 808, 880, 931, 950, 989, 1099, 1106, 1116, 1141, 1212, 1259, 1290, 1313, 1328, 1374, 1382, 1403, 1482, 1491, 1510, 1580, 1657, 1739, 2182, 2994, 3044, 3050, 3085, 3114, 3463, 3514, 3589, 3606, 3658
Zero-point energy: 103.2 kcal/mol
Entropy at 298.15 K (vibrations below 60 cm^-1 counted as 60): 430.9 J/(mol K)
Rotational constants (GHz): 2.665, 0.718, 0.659

20
C#C[C@@H](N)C(=O)NCCO
H -0.98 2.18 1.24
O -1.28 1.04 -0.20
N 0.63 -0.06 0.41
H 1.11 -0.93 0.26
C -0.29 -0.62 -3.64
C -0.91 -1.15 -1.10
H -0.14 -3.01 -1.45
H -0.68 -2.81 0.08
H -0.04 -0.41 -4.65
C -0.59 -0.85 -2.50
H 1.11 1.97 3.07
N -0.19 -2.36 -0.68
H -2.00 -1.24 -1.02
H 1.45 1.86 0.51
C -0.54 0.06 -0.24
O -0.51 2.50 2.02
C 0.43 1.52 2.36
C 1.25 1.02 1.17
H -0.04 0.65 2.85
H 2.20 0.63 1.52

C#C[C@@H](N)C(=O)NCCc1ccccc1, C12H14N2O

Harmonic vibrations (cm^-1): 20, 35, 51, 70, 107, 114, 149, 221, 232, 266, 298, 326, 352, 411, 415, 438, 471, 502, 550, 578, 613, 628, 651, 656, 683, 716, 755, 770, 795, 864, 868, 877, 912, 938, 962, 994, 1008, 1013, 1018, 1049, 1057, 1106, 1115, 1131, 1172, 1192, 1199, 1220, 1236, 1256, 1291, 1312, 1332, 1358, 1373, 1394, 1397, 1484, 1486, 1499, 1533, 1561, 1631, 1653, 1664, 1754, 2172, 3055, 3058, 3067, 3112, 3126, 3164, 3168, 3183, 3192, 3205, 3463, 3486, 3583, 3595
Zero-point energy: 150.7 kcal/mol
Entropy at 298.15 K (vibrations below 60 cm^-1 counted as 60): 501.1 J/(mol K)
Rotational constants (GHz): 0.858, 0.498, 0.389

29
C#C[C@@H](N)C(=O)NCCc1ccccc1
H -0.07 -2.15 -2.18
C 1.34 -2.26 1.91
H -1.29 0.43 1.08
N -0.04 -0.12 -1.88
H -1.53 -1.31 -2.71
H -2.33 -1.04 -0.47
H -1.25 4.54 1.15
C -0.55 -0.32 1.31
C -0.53 -1.51 0.58
H 2.03 -0.91 3.43
H -1.83 -2.72 -0.63
N 1.59 1.73 -0.89
C -0.36 3.13 -0.38
H 0.42 2.74 -2.28
H 2.08 -3.02 2.15
C -0.82 3.88 0.44
C -1.46 -1.69 -0.58
H 0.94 -0.13 -1.67
C 0.43 -2.47 0.89
O -1.88 1.20 -1.71
H 0.45 -3.40 0.33
C 0.37 -0.11 2.34
H 0.34 0.82 2.90
C -0.78 -1.37 -1.92
C -0.67 1.04 -1.65
C 1.32 -1.07 2.64
H 1.52 1.43 0.07
C 0.28 2.21 -1.33
H 2.26 2.48 -0.92

C#C[C@@H](N)C(=O)NCF, C5H7FN2O

Harmonic vibrations (cm^-1): 45, 68, 90, 139, 199, 233, 268, 334, 369, 455, 548, 582, 642, 658, 671, 677, 779, 853, 923, 940, 1023, 1107, 1133, 1168, 1206, 1279, 1319, 1326, 1373, 1438, 1510, 1559, 1657, 1786, 2183, 3045, 3099, 3172, 3463, 3511, 3596, 3603
Zero-point energy: 77.2 kcal/mol
Entropy at 298.15 K (vibrations below 60 cm^-1 counted as 60): 406.9 J/(mol K)
Rotational constants (GHz): 3.110, 0.900, 0.830

16
C#C[C@@H](N)C(=O)NCF
C -0.68 -0.47 0.16
H -0.02 1.06 -0.99
F -2.62 0.84 -1.98
O -1.41 -1.41 0.35
H 3.43 -2.04 0.96
C -1.51 0.01 -2.07
N -0.62 0.24 -1.00
H -0.08 2.00 1.45
H -1.03 0.22 -3.02
C 1.53 -0.81 1.13
H -0.16 -0.22 2.18
H -1.86 -1.02 -2.01
H 1.51 1.63 1.53
N 0.65 1.42 1.05
C 2.54 -1.45 1.04
C 0.32 0.00 1.23

C#C[C@@H](N)C(=O)NCN, C5H9N3O

Harmonic vibrations (cm^-1): 40, 74, 108, 135, 210, 232, 258, 304, 364, 382, 457, 491, 506, 556, 631, 649, 675, 776, 848, 861, 930, 954, 994, 1046, 1140, 1159, 1211, 1253, 1291, 1309, 1405, 1408, 1417, 1490, 1554, 1666, 1670, 1736, 2176, 3029, 3087, 3142, 3461, 3484, 3515, 3571, 3605, 3630
Zero-point energy: 92.8 kcal/mol
Entropy at 298.15 K (vibrations below 60 cm^-1 counted as 60): 412.4 J/(mol K)
Rotational constants (GHz): 2.538, 1.090, 0.842

18
C#C[C@@H](N)C(=O)NCN
C 1.90 0.36 0.97
C -0.50 -0.20 0.52
H 3.93 0.69 0.02
H 0.33 2.13 1.88
H -0.79 1.19 2.59
N -1.73 -0.09 -2.32
H 0.64 -0.74 2.20
O -1.67 0.00 0.78
N 0.21 1.28 2.41
N -0.08 -0.77 -0.63
C 0.58 0.15 1.57
H -1.07 0.52 -2.78
H -1.80 -1.78 -1.16
H -2.26 0.45 -1.65
H -0.52 -1.77 -2.37
C -1.05 -1.17 -1.65
C 2.97 0.53 0.45
H 0.90 -0.78 -0.82